Computed reaction thermochemistry (isolated molecules, 298.15 K, ±0.6 kcal/mol)

reaction: heat of reaction (kcal/mol)
C=C + CC1NCCC1O = C=CC1NCCC1O + C: -4.6
C=CC1NCCC1=O + [H][H] = C=CC1NCCC1O: -14.1
C=CC1=CCCN1 + O = C=CC1NCCC1O: -1.8
OC1CCNC1C1CC=CCC1 = C=CC1NCCC1O + C=CC=C: 38.8
NCN1CNCC1Cl + Cl = NCN1CCNC1 + ClCl: 36.8
NC(Cl)N1CCNC1 + Cl = NCN1CCNC1 + ClCl: 38.7
C#Cc1cscc1C + CN = C#Cc1cscc1CN + C: -4.4
C#Cc1c(CN)csc1Cl + Cl = C#Cc1cscc1CN + ClCl: 25.2
C#Cc1cscc1C(N)Cl + Cl = C#Cc1cscc1CN + ClCl: 32.8
C#Cc1csc([N+](=O)[O-])c1CN + O = C#Cc1cscc1CN + O[N+](=O)[O-]: 24.7
BrCCCCCCCBr = C=CCCCCCBr + Br: 16.4
C=CC + CCCCCBr = C=CCCCCCBr + C: -2.4
BrCCCCCC1CC=CCC1 = C=CCCCCCBr + C=CC=C: 39.2
C=CC(Cl)CCCCBr + Cl = C=CCCCCCBr + ClCl: 30.8
CN(O)C1(Cl)CCCCO1 + Cl = CN(O)C1CCCCO1 + ClCl: 34.5
CN(O)C1CC(Cl)CCO1 + Cl = CN(O)C1CCCCO1 + ClCl: 30.6
NC(=O)CCO = C=CC(N)=O + O: 11.2
C=CC + NC=O = C=CC(N)=O + C: -8.2
NC(=O)CCCl = C=CC(N)=O + Cl: 14.3
C=C + CC(N)=O = C=CC(N)=O + C: -5.0
NC(=O)C(N)CF = N#CC(N)CF + O: 22.3
C#N + CC(N)CF = N#CC(N)CF + C: -4.9
CCF + N#CCN = N#CC(N)CF + C: -2.8
N#CC(N)(Cl)CF + Cl = N#CC(N)CF + ClCl: 28.1
O=CCCC(Br)C=O = O=CC=CCC=O + Br: 14.0
CC=CC=O + CC=O = O=CC=CCC=O + C: -0.4
N#CC(O)CC=CC=O = O=CC=CCC=O + C#N: 13.6
O=CC=CCC=NO + O = O=CC=CCC=O + NO: 13.1
O=[N+]([O-])CC(Cl)=NCCl + Cl = CN=C(Cl)C[N+](=O)[O-] + ClCl: 25.8
CNC(Cl)C[N+](=O)[O-] = CN=C(Cl)C[N+](=O)[O-] + [H][H]: 23.6
CN=C(C)Cl + C[N+](=O)[O-] = CN=C(Cl)C[N+](=O)[O-] + C: 1.8
CN=C(Cl)C(Cl)[N+](=O)[O-] + Cl = CN=C(Cl)C[N+](=O)[O-] + ClCl: 20.8
O=[N+]([O-])c1nc(B(O)O)ns1 + O = OB(O)c1ncsn1 + O[N+](=O)[O-]: 20.8
OB(O)c1nsc(Cl)n1 + Cl = OB(O)c1ncsn1 + ClCl: 26.1
C=CC(O)Cl = C#CC(O)Cl + [H][H]: 45.5
C#CC(O)(Cl)Cl + Cl = C#CC(O)Cl + ClCl: 25.1
C#CC + OCCl = C#CC(O)Cl + C: 0.5
C#CC(=O)Cl + [H][H] = C#CC(O)Cl: -13.0
NC(=O)C(=C=O)C(Cl)CO + Cl = NC(=O)C(=C=O)CCO + ClCl: 30.2
N + O=C=C(CCO)C(=O)O = NC(=O)C(=C=O)CCO + O: 0.3
CC(=C=O)CCO + NC=O = NC(=O)C(=C=O)CCO + C: -13.2
CC(=C=O)C(N)=O + CCO = NC(=O)C(=C=O)CCO + C: -4.8